**Computed bond strengths (isolated molecules, 298.15 K, ±0.02 eV)**

C=CCOCOC(C)=O

bond: radicals formed | bond dissociation enthalpy (eV)
C-H: [CH]=CCOCOC(C)=O + [H] | 4.812
C-H: C=[C]COCOC(C)=O + [H] | 4.687
C-H: [CH2]C(=O)OCOCC=C + [H] | 4.255
C-H: C=CCO[CH]OC(C)=O + [H] | 4.246
C-C: [CH]=C + [CH2]OCOC(C)=O | 4.229
C-O: C=CCOC[O] + C[C]=O | 4.162
C-C: C=CCOCO[C]=O + [CH3] | 4.009
C-O: [CH2]OCC=C + CC([O])=O | 3.856
C-O: C=CC[O] + [CH2]OC(C)=O | 3.846
C-H: C=C[CH]OCOC(C)=O + [H] | 3.507
C-O: [CH2]C=C + CC(=O)OC[O] | 2.991

O=C(O)c1cc(C(F)(F)F)[nH]n1

C-H: O=C(O)c1[c]c(C(F)(F)F)[nH]n1 + [H] | 5.345
C-F: O=C(O)c1cc([C](F)F)[nH]n1 + [F] | 5.187
C-C: O=C(O)c1c[c][nH]n1 + F[C](F)F | 4.929
N-H: O=C(O)C1=N[N]C(C(F)(F)F)=C1 + [H] | 4.879
O-H: [O]C(=O)c1cc(C(F)(F)F)[nH]n1 + [H] | 4.806
C-C: O=[C]O + FC(F)(F)c1c[c]n[nH]1 | 4.758
C-O: O=[C]c1cc(C(F)(F)F)[nH]n1 + [OH] | 4.746